**Computed isomers (gas phase, 298.15 K, ±0.3 kcal/mol)**

C9H17N3O

isomer	enthalpy above the lowest of these (kcal/mol)
NC(=O)[C@H]1CC[C@@H]2NCCC[C@H]2N1	0.0
NC(=O)[C@H]1CC[C@H]2NCCC[C@H]2N1	0.7
NC(=O)[C@H]1CC[C@H]2NCCC[C@@H]2N1	3.2
NC(=O)[C@H]1CC[C@@H]2NCCC[C@@H]2N1	5.0

C13H26FN5O5

isomer	enthalpy above the lowest of these (kcal/mol)
CN(/C(=N/OCCO)[C@]1([C@H](CO)C(N)=O)CCCCN1)[C@H](F)NO	0.0
CN(/C(=N\OCCO)[C@]1([C@H](CO)C(N)=O)CCCCN1)[C@H](F)NO	2.5
CN(/C(=N/OCCO)[C@]1([C@@H](CO)C(N)=O)CCCCN1)[C@H](F)NO	4.1